Computed tautomeric equilibria (isolated molecules, 298.15 K, from a machine-learned potential, ±0.4 kcal/mol)

tautomer A,tautomer B,ΔH (A to B) (kcal/mol),ΔG (A to B) (kcal/mol)
CC(O)=CCO[N+](=O)[O-],CC(=O)CCO[N+](=O)[O-],-9.4,-10.3
C=C(O)CCO[N+](=O)[O-],CC(=O)CCO[N+](=O)[O-],-11.2,-12.2
C=C(O)NCO[N+](=O)[O-],CC(=O)NCO[N+](=O)[O-],-23.1,-23.9
CC(O)=NCO[N+](=O)[O-],CC(=O)NCO[N+](=O)[O-],-14.7,-15.1